# Enthalpies of isomers, computed (gas phase, 298.15 K, from a machine-learned potential, ±0.2 kcal/mol)

## C9H15BO4S

| isomer | relative enthalpy (kcal/mol) |
| --- | --- |
| O=C(O[C@H]1CC[C@H](B(O)O)CC1)[C@@H]1CS1 | 0.0 |
| O=C(O[C@H]1CC[C@@H](B(O)O)CC1)[C@@H]1CS1 | 0.1 |

## C10H11BrS

| isomer | relative enthalpy (kcal/mol) |
| --- | --- |
| CSc1cccc(/C=C/CBr)c1 | 0.0 |
| CSc1cccc(/C=C\CBr)c1 | 0.3 |